Conformers of CC(=O)/C=C(\O)[S@](C)=O (computed, gas phase, atoms numbered as in the SMILES, hydrogens last, machine-learned potential, ±0.1 kcal/mol):

conformer,shape,relative energy (kcal/mol)
1,C1-C2-C4-C5 -180°; C4-C5-O6-H14 0°; C4-C5-S7-C8 119°; hydrogen bond O6-H···O3 1.65 Å,0.00
2,C1-C2-C4-C5 4°; C4-C5-O6-H14 -174°; C4-C5-S7-C8 -81°; hydrogen bond O6-H···O9 1.78 Å,5.16